Heats of reaction (computed, gas phase, 298.15 K, ±4 kJ/mol)

reaction,heat of reaction (kJ/mol)
C#CC(NC(=O)c1ccccc1Cl)C(C)(C)C + Cl = C#CC(NC(=O)c1ccccc1)C(C)(C)C + ClCl,114
C#CC(NC(=O)c1cccc(Cl)c1)C(C)=O + Cl = C#CC(NC(=O)c1ccccc1)C(C)=O + ClCl,120
C#CC(NC(=O)c1ccccc1)C(C)(C)Cl + Cl = C#CC(NC(=O)c1ccccc1)C(C)C + ClCl,137
C=CC(NC(=O)c1ccccc1)C(F)(F)F = C#CC(NC(=O)c1ccccc1)C(F)(F)F + [H][H],186
C#CC(NC=O)C(N)=O + Cc1ccccc1 = C#CC(NC(=O)c1ccccc1)C(N)=O + C,-38
C=CC(NC(=O)c1ccccc1)N(C)C = C#CC(NC(=O)c1ccccc1)N(C)C + [H][H],181
C#CC(NC=O)OC + Cc1ccccc1 = C#CC(NC(=O)c1ccccc1)OC + C,-37
C=CC(NC(=O)c1ccccc1)SC = C#CC(NC(=O)c1ccccc1)SC + [H][H],183
C#CC(NC(=O)c1ccccc1[N+](=O)[O-])[N+](=O)[O-] + O = C#CC(NC(=O)c1ccccc1)[N+](=O)[O-] + O[N+](=O)[O-],102
C=CC(NC(C)=O)NC(=O)c1ccccc1 = C#CC(NC(C)=O)NC(=O)c1ccccc1 + [H][H],185
C#CCNC(=O)c1cccc(Cl)c1 + Cl = C#CCNC(=O)c1ccccc1 + ClCl,121
C=CC(Br)NC(=O)c1ccc(Cl)cc1 + Cl = C=CC(Br)NC(=O)c1ccccc1 + ClCl,121